## Bond lengths and angles of CC(=O)[C@@H]1C[C@@H]2[C@H](S(C)(=O)=O)[C@]2(Nc2ncno2)N1 (calculated, gas phase, atoms numbered as in the SMILES, hydrogens last)

bond: length (Å)
- C1-C2: 1.504
- C2=O3: 1.210
- C2-C4: 1.520
- C4-C5: 1.540
- C5-C6: 1.519
- C6-C7: 1.522
- C7-S8: 1.757
- S8-C9: 1.765
- S8=O10: 1.430
- S8=O11: 1.442
- C7-C12: 1.511
- C12-N13: 1.435
- N13-C14: 1.343
- C14:N15: 1.307
- N15:C16: 1.372
- C16:N17: 1.298
- N17:O18: 1.421
- C12-N19: 1.434
- N19-C4: 1.481
- C12-C6: 1.499
- O18:C14: 1.334
- C1-H20: 1.091
- C1-H21: 1.085
- C1-H22: 1.089
- C4-H23: 1.095
- C5-H24: 1.087
- C5-H25: 1.088
- C6-H26: 1.079
- C7-H27: 1.083
- C9-H28: 1.088
- C9-H29: 1.086
- C9-H30: 1.087
- N13-H31: 1.006
- C16-H32: 1.076
- N19-H33: 1.011

angle: value (degrees)
- C1-C2-O3: 122.4
- C1-C2-C4: 118.7
- O3-C2-C4: 118.9
- C2-C4-C5: 113.2
- C2-C4-N19: 114.3
- C5-C4-N19: 107.8
- C4-C5-C6: 103.4
- C5-C6-C7: 119.6
- C5-C6-C12: 107.6
- C7-C6-C12: 60.0
- C6-C7-S8: 123.1
- C6-C7-C12: 59.2
- S8-C7-C12: 125.2
- C7-S8-C9: 102.3